Distorted molecules: calculated positions (Å) and forces (eV/Å, ±0.009); atoms in the order of the SMILES, hydrogens last

**C[C@H](CC1CC1)OC(=O)Cc1ccccc1**

Energy above the relaxed shape: 0.27 eV

34
positions, forces
C -0.15 1.39 -1.82 -0.05 -0.01 -0.01
C -0.20 1.61 -0.32 0.05 0.01 -0.05
C 0.98 2.39 0.20 -0.02 -0.55 0.83
C 0.92 2.57 1.73 -0.27 5.47 -3.51
C 1.55 3.88 2.26 -0.45 -0.91 0.16
C 0.05 3.75 2.20 0.53 -0.81 0.21
O -0.16 0.33 0.35 0.02 0.02 -0.01
C -1.33 -0.34 0.43 -0.05 0.02 -0.03
O -2.38 0.10 0.04 0.03 -0.02 0.01
C -1.12 -1.71 1.01 0.02 -0.02 0.02
C -0.63 -2.65 -0.07 0.01 0.01 0.02
C -1.53 -3.21 -0.97 -0.04 0.01 0.02
C -1.08 -4.04 -2.00 0.02 -0.02 -0.02
C 0.28 -4.31 -2.13 -0.01 0.01 0.00
C 1.18 -3.75 -1.23 0.01 0.00 0.02
C 0.73 -2.92 -0.21 -0.01 -0.01 -0.02
H -1.00 0.79 -2.14 0.00 0.00 -0.01
H 0.77 0.87 -2.09 0.02 -0.01 -0.01
H -0.18 2.34 -2.34 0.00 0.00 0.00
H -1.13 2.10 -0.04 0.00 0.00 0.00
H 1.01 3.35 -0.32 -0.01 0.03 0.29
H 1.90 1.87 -0.06 0.01 -0.03 -0.09
H 0.97 1.75 2.30 0.17 -3.09 2.20
H 2.03 4.56 1.56 0.04 -0.20 -0.10
H 2.03 3.81 3.22 -0.01 0.15 0.09
H -0.48 3.60 3.12 -0.03 0.15 0.09
H -0.47 4.35 1.47 0.02 -0.20 -0.09
H -2.08 -2.05 1.39 0.00 0.00 0.01
H -0.40 -1.66 1.82 -0.01 0.00 -0.02
H -2.59 -2.99 -0.88 0.02 0.00 -0.01
H -1.79 -4.47 -2.69 0.00 0.00 0.00
H 0.63 -4.95 -2.92 0.00 -0.01 -0.01
H 2.24 -3.96 -1.33 0.00 0.00 0.00
H 1.43 -2.48 0.48 0.00 0.00 0.01

Bond to hydrogen, length, relaxed length, force on H away from its neighbour:
C1–H17 1.09 1.09 0.00
C1–H18 1.09 1.09 0.02
C1–H19 1.08 1.08 0.00
C2–H20 1.09 1.09 0.00
C3–H21 1.09 1.09 -0.11
C3–H22 1.09 1.09 0.04
C4–H23 1.00 1.08 3.80
C5–H24 1.09 1.09 -0.04
C5–H25 1.08 1.08 0.07
C6–H26 1.07 1.07 0.07
C6–H27 1.08 1.08 -0.06
C10–H28 1.09 1.09 0.00
C10–H29 1.08 1.08 -0.02
C12–H30 1.09 1.09 -0.02
C13–H31 1.08 1.08 0.00
C14–H32 1.08 1.08 0.01
C15–H33 1.09 1.09 0.00
C16–H34 1.08 1.08 0.01

**FC(F)(F)O[C@H](c1ccccc1)[C@@H]1CO1**

Energy above the relaxed shape: 1.91 eV

24
positions, forces
F -2.45 -0.56 1.58 -0.50 0.17 0.03
C -2.08 -1.84 1.37 5.65 4.97 -2.13
F -2.97 -2.51 0.92 -5.47 -3.66 -2.24
F -1.66 -2.28 2.48 1.20 -1.36 2.91
O -1.05 -1.84 0.36 -1.70 -0.39 1.35
C 0.04 -1.01 0.65 1.37 1.95 0.25
C -0.05 0.40 0.01 -1.11 -4.18 -3.50
C 0.26 1.52 0.69 -0.40 -1.22 1.19
C 0.05 2.70 0.12 0.83 5.84 -2.69
C -0.29 2.88 -1.30 0.15 -1.73 3.29
C -0.62 1.71 -1.96 0.95 -1.15 1.30
C -0.45 0.42 -1.38 -0.62 1.21 1.27
C 1.26 -1.77 0.20 0.01 -2.27 1.03
C 2.45 -1.19 -0.44 1.92 2.85 3.85
O 1.60 -1.84 -1.18 -3.40 -2.02 -3.28
H 0.16 -0.84 1.75 -0.14 -0.38 -0.50
H 0.50 1.42 1.71 0.43 0.17 1.01
H 0.35 3.64 0.68 -0.60 -1.23 -0.63
H -0.38 3.83 -1.77 -0.01 0.41 0.06
H -0.96 1.83 -2.92 -0.68 -0.19 -2.13
H -0.81 -0.49 -1.92 0.68 0.99 0.77
H 1.28 -2.82 0.69 0.34 1.67 -0.69
H 2.43 -0.10 -0.43 0.17 0.07 -0.53
H 3.40 -1.61 -0.24 0.90 -0.52 -0.01

Bond to hydrogen, length, relaxed length, force on H away from its neighbour:
C6–H16 1.12 1.09 -0.56
C8–H17 1.05 1.08 1.06
C9–H18 1.13 1.08 -1.49
C10–H19 1.06 1.09 0.34
C11–H20 1.03 1.08 2.20
C12–H21 1.12 1.08 -1.40
C13–H22 1.16 1.09 -1.80
C14–H23 1.09 1.08 0.06
C14–H24 1.06 1.08 1.01

**C[C@H]1CC[C@H]1C1CC1**

Energy above the relaxed shape: 0.60 eV

22
positions, forces
C 1.42 -1.08 -1.15 0.01 0.01 -0.02
C 1.30 0.27 -0.48 -0.74 0.27 -0.33
C 0.99 1.42 -1.48 -0.81 0.72 0.33
C -0.58 1.39 -1.10 5.17 -8.44 -1.14
C -0.08 0.55 0.18 -0.46 0.97 -0.19
C -0.90 -0.59 0.69 -0.05 0.06 -0.08
C -1.94 -0.34 1.75 0.02 -0.04 -0.03
C -0.67 -1.08 2.10 0.01 0.01 0.01
H 2.35 -1.15 -1.71 0.00 0.00 0.00
H 1.40 -1.89 -0.42 0.01 -0.01 0.00
H 0.59 -1.25 -1.85 -0.01 0.00 0.00
H 2.17 0.44 0.17 -0.07 0.05 -0.01
H 1.39 2.37 -1.14 0.21 -0.03 -0.03
H 1.27 1.25 -2.52 -0.11 0.01 -0.02
H -1.09 2.19 -1.00 -3.29 5.23 0.64
H -1.03 0.60 -1.78 0.05 1.29 0.69
H 0.06 1.28 0.99 0.08 -0.11 0.15
H -1.15 -1.35 -0.04 -0.01 0.00 0.00
H -2.86 -0.90 1.71 0.01 0.01 0.00
H -2.03 0.68 2.11 0.00 0.02 0.01
H 0.07 -0.56 2.69 0.00 0.00 0.00
H -0.75 -2.14 2.29 0.00 0.00 0.00

Bond to hydrogen, length, relaxed length, force on H away from its neighbour:
C1–H9 1.09 1.09 0.00
C1–H10 1.09 1.09 0.01
C1–H11 1.10 1.10 0.01
C2–H12 1.10 1.10 -0.05
C3–H13 1.09 1.09 0.04
C3–H14 1.09 1.09 -0.01
C4–H15 0.95 1.08 6.21
C4–H16 1.14 1.09 -1.33
C5–H17 1.10 1.10 0.05
C6–H18 1.08 1.08 0.00
C7–H19 1.08 1.08 -0.01
C7–H20 1.09 1.09 0.02
C8–H21 1.08 1.08 0.00
C8–H22 1.08 1.08 0.00